# Vibrations of O=C(O)[C@@H]1CC[C@@H]2N[C@](Cl)(C(=O)Oc3ncsn3)CC[C@@H]2O1, C12H14ClN3O5S (calculated, gas phase, harmonic)

Vibrational wavenumbers, cm⁻¹: 17, 26, 38, 48, 57, 72, 98, 115, 142, 160, 177, 202, 205, 239, 302, 313, 343, 360, 374, 389, 412, 437, 461, 474, 502, 512, 515, 558, 608, 632, 635, 673, 689, 696, 710, 732, 750, 797, 814, 834, 851, 857, 868, 877, 894, 906, 920, 950, 963, 992, 1003, 1014, 1048, 1079, 1092, 1102, 1130, 1148, 1162, 1209, 1227, 1242, 1249, 1258, 1268, 1271, 1315, 1332, 1342, 1342, 1350, 1371, 1381, 1387, 1391, 1395, 1403, 1421, 1424, 1424, 1477, 1482, 1487, 1491, 1524, 1533, 1832, 1849, 2988, 2999, 3003, 3039, 3061, 3064, 3064, 3085, 3112, 3126, 3144, 3237, 3546, 3704
Zero-point energy: 171.3 kcal/mol
Entropy at 298.15 K (vibrations below 60 cm^-1 counted as 60): 604.5 J/(mol K)
Rotational constants (GHz): 0.440, 0.123, 0.108